# Conformers (computed, gas phase, atoms numbered as in the SMILES, hydrogens last, machine-learned potential, ±0.4 kJ/mol)

## CC(=O)CCSC(=O)Cc1ccc(C)cc1

| conformer | shape | energy above the lowest (kJ/mol) |
| --- | --- | --- |
| 1 | C1-C2-C4-C5 -147°; C2-C4-C5-S6 62°; C4-C5-S6-C7 70°; C5-S6-C7-O8 13°; S6-C7-C9-C10 87° | 0.00 |
| 2 | C1-C2-C4-C5 148°; C2-C4-C5-S6 -63°; C4-C5-S6-C7 -69°; C5-S6-C7-O8 -12°; S6-C7-C9-C10 -88° | 0.04 |
| 3 | C1-C2-C4-C5 -150°; C2-C4-C5-S6 63°; C4-C5-S6-C7 69°; C5-S6-C7-O8 13°; S6-C7-C9-C10 87° | 0.08 |
| 4 | C1-C2-C4-C5 166°; C2-C4-C5-S6 -68°; C4-C5-S6-C7 -80°; C5-S6-C7-O8 3°; S6-C7-C9-C10 97° | 4.40 |

## C[Si](C)(C)CO[C@@H]1CCNC[C@H]1N

| conformer | shape | energy above the lowest (kJ/mol) |
| --- | --- | --- |
| 1 | C1-Si2-C5-O6 178°; Si2-C5-O6-C7 -177°; C5-O6-C7-C8 -77°; C11-C12-N13-H34 -69°; O6 on C7 equatorial; N13 on C12 equatorial | 0.00 |
| 2 | C1-Si2-C5-O6 60°; Si2-C5-O6-C7 -175°; C5-O6-C7-C8 -74°; C11-C12-N13-H34 57°; O6 on C7 equatorial; N13 on C12 equatorial | 3.02 |
| 3 | C1-Si2-C5-O6 63°; Si2-C5-O6-C7 -98°; C5-O6-C7-C8 -81°; C11-C12-N13-H34 -66°; O6 on C7 equatorial; N13 on C12 equatorial | 6.59 |
| 4 | C1-Si2-C5-O6 -180°; Si2-C5-O6-C7 169°; C5-O6-C7-C8 57°; C11-C12-N13-H34 -75°; O6 on C7 equatorial; N13 on C12 equatorial | 7.38 |
| 5 | C1-Si2-C5-O6 177°; Si2-C5-O6-C7 178°; C5-O6-C7-C8 -78°; C11-C12-N13-H34 -62°; O6 on C7 axial; N13 on C12 axial | 7.71 |

## c1coc([C@H]2N[C@H]2c2ccco2)c1

| conformer | shape | energy above the lowest (kJ/mol) |
| --- | --- | --- |
| 1 | O3-C4-C5-N6 -172°; N6-C7-C8-C9 -6° | 0.00 |
| 2 | O3-C4-C5-N6 -168°; N6-C7-C8-C9 99° | 3.64 |
| 3 | O3-C4-C5-N6 -25°; N6-C7-C8-C9 -37° | 5.34 |
| 4 | O3-C4-C5-N6 -25°; N6-C7-C8-C9 156° | 5.51 |
| 5 | O3-C4-C5-N6 -170°; N6-C7-C8-C9 -11° | 6.95 |

## N/C=C/[C@@H](C=O)C1CCC1

| conformer | shape | energy above the lowest (kJ/mol) |
| --- | --- | --- |
| 1 | H11-N1-C2-C3 -147°; C2-C3-C4-C5 112°; C3-C4-C5-O6 113°; C3-C4-C7-C8 67° | 0.00 |
| 2 | H11-N1-C2-C3 150°; C2-C3-C4-C5 115°; C3-C4-C5-O6 114°; C3-C4-C7-C8 66° | 0.38 |
| 3 | H11-N1-C2-C3 -17°; C2-C3-C4-C5 112°; C3-C4-C5-O6 112°; C3-C4-C7-C8 71° | 3.34 |
| 4 | H11-N1-C2-C3 150°; C2-C3-C4-C5 115°; C3-C4-C5-O6 112°; C3-C4-C7-C8 70° | 3.67 |
| 5 | H11-N1-C2-C3 -17°; C2-C3-C4-C5 113°; C3-C4-C5-O6 124°; C3-C4-C7-C8 57° | 3.82 |

## N/C=C\[C@@H](C=O)C1CCC1

| conformer | shape | energy above the lowest (kJ/mol) |
| --- | --- | --- |
| 1 | H11-N1-C2-C3 -28°; C2-C3-C4-C5 70°; C3-C4-C5-O6 -96°; C3-C4-C7-C8 172°; hydrogen bond N1-H···O6 2.13 Å | 0.00 |
| 2 | H11-N1-C2-C3 -159°; C2-C3-C4-C5 -58°; C3-C4-C5-O6 102°; C3-C4-C7-C8 67°; hydrogen bond N1-H···O6 2.21 Å | 9.12 |
| 3 | H11-N1-C2-C3 157°; C2-C3-C4-C5 -51°; C3-C4-C5-O6 103°; C3-C4-C7-C8 -42°; hydrogen bond N1-H···O6 2.13 Å | 11.20 |
| 4 | H11-N1-C2-C3 21°; C2-C3-C4-C5 110°; C3-C4-C5-O6 116°; C3-C4-C7-C8 172° | 11.42 |
| 5 | H11-N1-C2-C3 -24°; C2-C3-C4-C5 111°; C3-C4-C5-O6 115°; C3-C4-C7-C8 171° | 12.22 |

## C=CCCN(C)/C=C/CN

| conformer | shape | energy above the lowest (kJ/mol) |
| --- | --- | --- |
| 1 | C1-C2-C3-C4 115°; C2-C3-C4-N5 176°; C3-C4-N5-C6 68°; C4-N5-C7-C8 149°; C7-C8-C9-N10 124° | 0.00 |
| 2 | C1-C2-C3-C4 115°; C2-C3-C4-N5 176°; C3-C4-N5-C6 68°; C4-N5-C7-C8 149°; C7-C8-C9-N10 -110° | 0.41 |
| 3 | C1-C2-C3-C4 114°; C2-C3-C4-N5 61°; C3-C4-N5-C6 62°; C4-N5-C7-C8 154°; C7-C8-C9-N10 121° | 0.63 |
| 4 | C1-C2-C3-C4 -121°; C2-C3-C4-N5 64°; C3-C4-N5-C6 62°; C4-N5-C7-C8 155°; C7-C8-C9-N10 118° | 2.25 |
| 5 | C1-C2-C3-C4 123°; C2-C3-C4-N5 -61°; C3-C4-N5-C6 -61°; C4-N5-C7-C8 -155°; C7-C8-C9-N10 112° | 2.95 |